**Geometry and vibrations (calculated, gas phase, Å, at the energy minimum)**

CO[C@@](O)(COC(C)=O)C(C)(C)C, C9H18O4

Frequencies (harmonic, cm-1): 35, 44, 64, 89, 130, 142, 171, 208, 217, 232, 259, 268, 286, 309, 322, 339, 357, 365, 396, 422, 472, 507, 539, 585, 627, 632, 685, 714, 851, 862, 947, 955, 958, 968, 991, 1008, 1044, 1070, 1075, 1080, 1110, 1140, 1186, 1203, 1226, 1267, 1273, 1283, 1291, 1340, 1397, 1399, 1403, 1420, 1427, 1452, 1477, 1479, 1483, 1487, 1488, 1497, 1500, 1504, 1511, 1516, 1528, 1536, 1771, 3018, 3036, 3038, 3043, 3067, 3094, 3100, 3104, 3111, 3118, 3128, 3136, 3139, 3143, 3144, 3173, 3184, 3720
Zero-point energy: 169.1 kcal/mol
Entropy at 298.15 K (vibrations below 60 cm^-1 counted as 60): 511.8 J/(mol K)
Rotational constants (GHz): 1.165, 0.605, 0.491

31
CO[C@@](O)(COC(C)=O)C(C)(C)C C9H18O4
C -0.802 0.887 0.938
O -1.768 -1.085 0.040
C -1.184 0.483 2.364
H 3.509 0.510 -2.805
H 0.907 -1.706 0.195
H -2.179 2.532 0.969
H 0.715 2.155 0.010
C 2.208 -0.616 -1.558
H 1.292 1.227 1.400
H -2.692 -2.830 -0.319
H -1.710 2.075 -0.659
H -1.381 1.382 2.949
C 3.537 0.012 -1.838
C -1.957 1.679 0.327
H -2.080 -0.134 2.366
H -2.853 1.069 0.243
H -0.379 -0.070 2.842
C -1.683 -2.490 -0.107
H -0.212 -1.113 -1.876
H -0.740 0.574 -1.786
O 1.239 0.304 -1.509
C -0.104 -0.177 -1.333
C 0.443 1.773 0.992
H 0.240 2.627 1.640
O 0.438 -1.138 0.821
H -1.033 -2.787 -0.935
O 2.021 -1.801 -1.391
H 4.308 -0.749 -1.830
H 3.743 0.767 -1.083
H -1.322 -2.961 0.806
C -0.523 -0.400 0.129

CC(=O)OC(CB(O)O)OC(C)=O, C6H11BO6

Frequencies (harmonic, cm-1): 19, 51, 57, 61, 63, 89, 96, 101, 164, 201, 252, 294, 311, 343, 439, 456, 468, 505, 592, 603, 608, 630, 663, 669, 697, 767, 841, 937, 947, 960, 1002, 1032, 1035, 1045, 1072, 1074, 1089, 1139, 1202, 1254, 1272, 1295, 1371, 1398, 1410, 1418, 1428, 1446, 1457, 1480, 1480, 1487, 1489, 1815, 1823, 3047, 3064, 3066, 3104, 3140, 3142, 3146, 3183, 3184, 3828, 3853
Zero-point energy: 116.7 kcal/mol
Entropy at 298.15 K (vibrations below 60 cm^-1 counted as 60): 518.1 J/(mol K)
Rotational constants (GHz): 0.819, 0.653, 0.439

24
CC(=O)OC(CB(O)O)OC(C)=O C6H11BO6
H 2.224 2.148 1.718
O 2.232 -1.734 -2.603
H 0.303 0.648 -1.852
C 0.758 0.641 1.993
C 1.955 1.405 2.466
H -0.288 -2.319 -1.121
O 1.053 -0.055 0.862
C -3.030 1.110 -0.580
H -2.872 1.923 0.126
O -0.325 0.626 2.510
H 2.801 0.732 2.582
O 0.990 0.237 -2.383
C 0.544 -1.725 -0.732
H -0.561 -1.310 1.105
H 2.590 -1.241 -3.345
H -2.694 1.445 -1.559
H -4.080 0.845 -0.610
B 1.280 -1.019 -1.944
C -2.232 -0.075 -0.132
O -2.672 -1.103 0.300
C -0.017 -0.802 0.316
O -0.900 0.163 -0.277
H 1.220 -2.431 -0.249
H 1.723 1.890 3.407

O=[N+]([O-])c1c(Cl)cc(S)c2ccnnc12, C8H4ClN3O2S

Frequencies (harmonic, cm-1): 44, 62, 104, 129, 142, 172, 189, 206, 208, 254, 301, 372, 410, 453, 469, 512, 518, 551, 632, 664, 710, 717, 776, 819, 824, 849, 879, 913, 939, 990, 991, 1063, 1067, 1121, 1204, 1216, 1265, 1309, 1394, 1410, 1426, 1440, 1514, 1585, 1613, 1616, 1643, 2721, 3196, 3204, 3219
Zero-point energy: 71.5 kcal/mol
Entropy at 298.15 K (vibrations below 60 cm^-1 counted as 60): 474.3 J/(mol K)
Rotational constants (GHz): 0.655, 0.451, 0.278

19
O=[N+]([O-])c1c(Cl)cc(S)c2ccnnc12 C8H4ClN3O2S
O -2.270 -1.701 2.229
O -0.490 -1.168 3.365
Cl -2.172 1.725 2.448
C -0.772 -0.251 1.293
C 0.093 1.394 -0.809
C 0.500 0.026 -0.768
C -1.155 1.055 1.241
H 1.717 -0.062 -2.567
N 0.396 -2.111 0.407
H 0.056 3.497 -1.767
C 1.323 -0.600 -1.716
N -1.212 -1.117 2.386
S 0.665 2.372 -2.153
C 0.063 -0.798 0.290
H 2.243 -2.472 -2.221
C -0.719 1.886 0.181
N 1.159 -2.664 -0.488
H -1.045 2.916 0.178
C 1.618 -1.927 -1.531

N[C@@H]1CCC[C@@]1(OCc1cnon1)C(=O)/C(=N/O)S(N)(=O)=O, C10H15N5O6S

Frequencies (harmonic, cm-1): 32, 41, 50, 65, 82, 92, 112, 120, 130, 142, 154, 170, 183, 206, 227, 251, 267, 282, 311, 330, 348, 365, 377, 415, 426, 437, 470, 488, 494, 506, 527, 573, 612, 638, 645, 656, 662, 728, 737, 754, 766, 781, 817, 859, 875, 916, 916, 927, 931, 938, 984, 996, 1001, 1010, 1013, 1034, 1068, 1071, 1112, 1118, 1129, 1133, 1147, 1196, 1206, 1213, 1220, 1250, 1271, 1297, 1309, 1315, 1330, 1347, 1359, 1400, 1412, 1425, 1431, 1447, 1469, 1491, 1494, 1507, 1524, 1611, 1619, 1642, 1667, 1764, 3038, 3066, 3069, 3075, 3080, 3102, 3117, 3119, 3139, 3264, 3296, 3496, 3585, 3601, 3809
Zero-point energy: 176.9 kcal/mol
Entropy at 298.15 K (vibrations below 60 cm^-1 counted as 60): 623.2 J/(mol K)
Rotational constants (GHz): 0.328, 0.305, 0.198

37
N[C@@H]1CCC[C@@]1(OCc1cnon1)C(=O)/C(=N/O)S(N)(=O)=O C10H15N5O6S
N -4.098 0.336 1.070
H 2.444 1.476 1.433
O -1.368 -3.982 -1.176
H 2.474 -0.876 1.260
H -4.002 -1.217 -1.357
C 2.239 0.325 -0.360
H -0.122 1.877 1.639
H 1.438 -2.463 -0.083
H 1.114 -3.500 -1.394
N 0.833 -3.192 -0.474
O -1.104 -2.805 1.003
H 1.290 3.350 0.587
C -1.043 -1.387 -1.156
N -2.566 1.986 0.961
H 0.523 1.925 -1.909
O -3.228 -1.756 -1.167
O 0.643 -0.584 -2.609
C 0.469 1.877 -0.823
C 0.150 -0.525 -1.510
H 2.612 0.338 -1.385
H -0.372 0.468 2.672
S -0.762 -2.982 -0.368
H 3.655 1.886 0.224
C 1.637 2.676 -0.194
C -1.975 0.894 1.355
C 0.704 0.412 -0.439
H 3.660 -1.049 0.155
H -2.811 -1.184 1.672
H 2.117 3.291 -0.953
C 2.607 1.622 0.362
N 2.662 -0.923 0.266
C -0.514 0.861 1.667
N -2.181 -0.908 -1.470
H -0.516 2.235 -0.535
O 0.213 -0.020 0.828
C -2.944 -0.144 1.425
O -3.879 1.662 0.782

N[C@@H]1CCC[C@]1(OCc1cnon1)C(=O)/C(=N\O)S(N)(=O)=O, C10H15N5O6S

Frequencies (harmonic, cm-1): 24, 40, 41, 53, 70, 74, 92, 125, 128, 137, 144, 153, 170, 176, 200, 230, 254, 281, 307, 311, 330, 337, 354, 372, 377, 414, 420, 432, 451, 474, 488, 528, 570, 610, 637, 674, 690, 716, 729, 732, 767, 807, 829, 865, 878, 887, 905, 908, 920, 928, 948, 983, 1000, 1012, 1014, 1033, 1059, 1070, 1075, 1086, 1110, 1128, 1157, 1193, 1195, 1197, 1205, 1242, 1260, 1273, 1279, 1302, 1328, 1336, 1358, 1386, 1407, 1422, 1427, 1453, 1476, 1486, 1489, 1513, 1517, 1581, 1620, 1656, 1692, 1743, 3038, 3065, 3072, 3085, 3087, 3109, 3118, 3124, 3141, 3287, 3511, 3561, 3605, 3688, 3831
Zero-point energy: 175.9 kcal/mol
Entropy at 298.15 K (vibrations below 60 cm^-1 counted as 60): 643.3 J/(mol K)
Rotational constants (GHz): 0.397, 0.187, 0.161

37
N[C@@H]1CCC[C@]1(OCc1cnon1)C(=O)/C(=N\O)S(N)(=O)=O C10H15N5O6S
H 1.874 1.764 1.874
O -1.406 5.003 -2.008
H -0.204 -3.825 -3.367
S 0.688 -2.521 -1.793
H 0.739 -0.211 3.810
C 0.523 0.482 2.999
H -0.135 -2.185 -3.837
O -1.619 -0.138 -1.138
H 1.212 2.580 -0.507
C 1.439 -0.065 0.807
H 0.208 1.418 3.452
C -0.525 -2.108 -0.554
N -2.488 4.161 -2.039
N 1.658 -1.504 0.898
C 0.253 2.112 -0.737
H -2.581 -3.454 1.095
C -0.678 3.141 -1.271
H 2.582 -1.754 0.577
C -2.058 3.019 -1.592
H 2.684 0.348 2.536
H 0.414 1.338 -1.489
H -1.554 0.380 2.224
O 1.362 -1.289 -2.062
H 1.987 0.300 -0.059
O -2.146 -2.637 0.839
C -0.581 -0.085 2.080
O 1.371 -3.706 -1.411
N -1.184 -3.079 -0.071
H -2.697 2.160 -1.504
H -0.703 -1.158 2.215
C -0.806 -0.629 -0.389
C 1.756 0.704 2.093
C -0.077 0.200 0.664
N -0.300 4.361 -1.525
H 1.560 -1.837 1.848
O -0.339 1.568 0.436
N -0.230 -2.856 -3.092

CC(C)[C@@]1(NN)CC[C@]1(C#C[C@H]1CCCO1)OCS(N)(=O)=O, C14H25N3O4S

Frequencies (harmonic, cm-1): 7, 27, 32, 39, 57, 63, 101, 107, 118, 132, 159, 178, 184, 196, 220, 223, 241, 252, 268, 284, 301, 310, 330, 346, 348, 371, 398, 416, 426, 442, 467, 475, 494, 513, 519, 553, 560, 587, 620, 644, 683, 694, 708, 753, 757, 824, 840, 882, 884, 896, 924, 927, 935, 943, 948, 956, 964, 969, 976, 1001, 1009, 1034, 1043, 1058, 1076, 1100, 1111, 1122, 1127, 1135, 1151, 1158, 1186, 1192, 1214, 1216, 1222, 1226, 1246, 1266, 1271, 1274, 1296, 1310, 1319, 1331, 1335, 1338, 1342, 1347, 1374, 1385, 1393, 1396, 1404, 1422, 1461, 1473, 1490, 1490, 1499, 1501, 1505, 1516, 1521, 1526, 1548, 1590, 1690, 2297, 3017, 3027, 3041, 3044, 3063, 3066, 3068, 3077, 3079, 3080, 3106, 3115, 3123, 3126, 3129, 3138, 3139, 3140, 3141, 3152, 3373, 3450, 3536, 3572, 3628
Zero-point energy: 250.8 kcal/mol
Entropy at 298.15 K (vibrations below 60 cm^-1 counted as 60): 664.4 J/(mol K)
Rotational constants (GHz): 0.350, 0.220, 0.172

47
CC(C)[C@@]1(NN)CC[C@]1(C#C[C@H]1CCCO1)OCS(N)(=O)=O C14H25N3O4S
O -1.850 -3.365 1.893
H -0.902 1.088 -3.068
H -3.043 -2.031 -0.175
H 1.276 2.744 1.239
H 0.951 -3.763 0.442
C -2.077 2.238 -1.604
C 2.300 -1.958 -1.125
H 1.501 1.207 0.392
C 2.987 -1.933 0.263
O -0.197 -1.515 1.788
H 2.991 -1.694 -1.925
H -1.935 3.164 -2.153
C 3.076 -3.414 0.635
C -1.053 0.424 -0.993
C 1.406 2.282 0.262
C -2.040 -1.625 -0.058
H 3.030 -3.575 1.710
C 0.267 2.674 -0.684
H -2.459 0.305 -2.713
C -1.668 0.935 -2.312
H -0.619 4.564 -1.356
N -2.574 -1.069 2.474
H -2.599 1.817 0.804
C 0.171 -0.343 -1.086
H 2.355 -1.405 0.974
H 3.955 -1.440 0.218
H 3.990 -3.861 0.247
H -0.455 0.706 1.600
H 0.586 2.413 -1.699
S -1.539 -1.996 1.626
H -0.428 2.123 2.405
H 1.934 -5.045 -0.306
C 1.140 -1.060 -1.167
H -0.298 4.468 0.372
N -1.037 1.470 1.934
C 0.078 4.188 -0.611
H 2.348 2.653 -0.143
H 1.034 4.688 -0.767
C -1.065 1.940 -0.466
H -2.944 -1.564 3.271
H -1.332 -2.136 -0.712
C 1.876 -3.980 -0.100
N -1.651 2.164 0.837
O 1.891 -3.306 -1.359
H -3.100 2.198 -1.235
H -2.205 -0.135 2.660
O -2.074 -0.239 -0.225